Calculated positions (Å), relaxed molecules. Atoms in the order of the SMILES, hydrogens last

27
C9H15NO2
C -1.78 2.87 -0.48
C -1.58 1.57 -0.26
C -0.47 0.78 -0.88
C -0.99 -0.21 -1.93
C -2.09 -1.14 -1.45
O -1.68 -1.99 -0.40
N 0.25 0.02 0.15
C 0.84 0.75 1.18
C 1.96 0.41 1.85
C 2.82 -0.76 1.59
C 2.30 -2.14 1.54
O 2.66 -1.45 0.33
H -2.61 3.40 -0.04
H -1.10 3.43 -1.11
H -2.26 1.03 0.40
H 0.20 1.49 -1.38
H -1.37 0.37 -2.78
H -0.14 -0.80 -2.29
H -2.97 -0.56 -1.16
H -2.39 -1.79 -2.28
H -1.15 -1.46 0.20
H 0.91 -0.63 -0.25
H 0.30 1.64 1.47
H 2.28 1.06 2.65
H 3.85 -0.65 1.88
H 2.95 -2.96 1.80
H 1.24 -2.30 1.66

SMILES: C=C[C@H](CCO)N/C=C\[C@H]1CO1


24
C9H13NSi
Si -2.82 -0.15 0.73
C -1.35 -0.80 -0.21
C -1.50 -1.24 -1.69
C -0.11 -0.64 -1.97
C -0.26 0.22 -0.69
C 0.92 0.48 0.18
C 1.23 1.77 0.61
C 2.34 1.97 1.43
N 3.14 0.99 1.85
C 2.83 -0.24 1.44
C 1.75 -0.54 0.63
H -2.41 0.36 2.05
H -3.84 -1.21 0.92
H -3.42 0.95 -0.05
H -0.85 -1.60 0.35
H -1.65 -2.30 -1.89
H -2.28 -0.67 -2.20
H 0.67 -1.39 -1.83
H 0.06 -0.11 -2.91
H -0.74 1.17 -0.94
H 0.63 2.61 0.30
H 2.59 2.97 1.76
H 3.49 -1.03 1.79
H 1.57 -1.57 0.34

SMILES: [SiH3][C@H]1CC[C@@H]1c1ccncc1


21
C8H11NO
C 2.10 -1.11 2.03
C 1.03 -1.51 1.63
C -0.24 -1.99 1.10
C -0.14 -2.35 -0.39
C 0.33 -1.19 -1.24
O 1.10 -1.32 -2.16
N -0.30 0.03 -0.93
C 0.46 1.02 -0.67
C -0.07 2.38 -0.38
C -1.58 2.50 -0.45
H 3.04 -0.77 2.39
H -1.00 -1.21 1.23
H -0.57 -2.86 1.66
H -1.12 -2.65 -0.75
H 0.56 -3.17 -0.54
H 1.55 0.89 -0.66
H 0.30 2.67 0.61
H 0.42 3.07 -1.07
H -1.89 3.51 -0.23
H -2.05 1.83 0.27
H -1.94 2.23 -1.44

SMILES: C#CCCC(=O)/N=C/CC